Enthalpies of isomers of C4H7ClO2S, computed (isolated molecules, 298.15 K, from a machine-learned potential, ±0.4 kcal/mol):

| isomer | ΔH relative to the lowest isomer listed (kcal/mol) |
| --- | --- |
| OCCC(=S)OCCl | 0.0 |
| C[S@@](=O)CC(=O)CCl | 4.7 |
| CS(=O)(=O)/C=C/CCl | 6.0 |
| C=CS(=O)(=O)CCCl | 8.8 |